## Geometry, calculated (gas phase, Å, at the energy minimum)

19
C5H9BO4
C -0.807 -0.545 0.660
C -1.059 -1.856 0.676
C 0.981 1.846 1.174
O -0.555 -2.794 -0.167
B -0.377 0.137 -1.784
H 1.128 -0.303 -0.235
H -1.704 -2.289 1.427
H 1.483 -0.076 1.931
O 0.258 1.548 0.061
H 2.113 1.404 2.850
H 1.045 2.917 1.300
H -0.642 2.024 -1.875
O -0.762 1.253 -2.439
O -0.415 -1.079 -2.405
H -0.764 -1.040 -3.298
C 0.134 0.162 -0.286
H -0.311 -2.378 -1.004
C 1.558 0.995 2.021
H -1.302 0.074 1.394

Structure: C=CO[C@@H](/C=C\O)B(O)O